Bond lengths and angles of CC(C)(C)[C@@]1(Cc2cnnnc2)CC[C@H]2CCCC[C@@H]21 (computed, isolated molecules, atoms numbered as in the SMILES, hydrogens last):

bond: length (Å)
C1-C2: 1.534
C2-C3: 1.533
C2-C4: 1.536
C2-C5: 1.578
C5-C6: 1.554
C6-C7: 1.505
C7:C8: 1.389
C8:N9: 1.332
N9:N10: 1.323
N10:N11: 1.319
N11:C12: 1.337
C5-C13: 1.561
C13-C14: 1.531
C14-C15: 1.521
C15-C16: 1.518
C16-C17: 1.529
C17-C18: 1.529
C18-C19: 1.531
C19-C20: 1.524
C20-C5: 1.560
C12:C7: 1.388
C20-C15: 1.529
C1-H21: 1.089
C1-H22: 1.091
C1-H23: 1.090
C3-H24: 1.090
C3-H25: 1.091
C3-H26: 1.090
C4-H27: 1.089
C4-H28: 1.089
C4-H29: 1.090
C6-H30: 1.091
C6-H31: 1.091
C8-H32: 1.083
C12-H33: 1.081
C13-H34: 1.087
C13-H35: 1.088
C14-H36: 1.090
C14-H37: 1.093
C15-H38: 1.099
C16-H39: 1.096
C16-H40: 1.092
C17-H41: 1.091
C17-H42: 1.094
C18-H43: 1.091
C18-H44: 1.095
C19-H45: 1.089
C19-H46: 1.091
C20-H47: 1.095

angle: value (degrees)
C1-C2-C3: 107.9
C1-C2-C4: 106.8
C1-C2-C5: 111.7
C3-C2-C4: 106.9
C3-C2-C5: 111.5
C4-C2-C5: 111.7
C2-C5-C6: 107.9
C2-C5-C13: 110.9
C2-C5-C20: 110.4
C6-C5-C13: 109.8
C6-C5-C20: 114.7
C13-C5-C20: 103.0
C5-C6-C7: 119.9
C6-C7-C8: 121.9